# Heats of reaction (calculated, gas phase, 298.15 K, machine-learned potential, ±3 kJ/mol)

reaction                                                                                             reaction enthalpy (kJ/mol)  Gibbs energy of reaction (kJ/mol)
NC(=O)CC(N)CCO + methane (C) -> CCC(N)=O + NCCCO                                                     30                          17
NC(=O)CC(N)CCO -> C=CC(N)CC(N)=O + water (O)                                                         45                          -2
NC(=O)CC(N)CCO + methane (C) -> CCC(N)CCO + formamide (NC=O)                                         42                          32
NC(=O)CC(N)CCO + chlorine (ClCl) -> NC(=O)C(Cl)C(N)CCO + hydrogen chloride (Cl)                      -122                        -118
NC(=O)CC(N)C[N+](=O)[O-] + chlorine (ClCl) -> NC(=O)CC(N)C(Cl)[N+](=O)[O-] + hydrogen chloride (Cl)  -108                        -106
NC(=O)CC(N)C[N+](=O)[O-] + methane (C) -> acetamide (CC(N)=O) + CC(N)C[N+](=O)[O-]                   20                          4
NC(=O)CC(N)C[N+](=O)[O-] + water (O) -> ammonia (N) + NC(CC(=O)O)C[N+](=O)[O-]                       8                           8
NC(=O)CC(N)C[N+](=O)[O-] + 3 hydrogen ([H][H]) -> NCC(N)CC(N)=O + 2 water (O)                        -437                        -423